Isomers, calculated (gas phase, 298.15 K)

C10H10N2O2 (±0.6 kcal/mol)

| isomer | ΔH relative to the lowest isomer listed (kcal/mol) |
| --- | --- |
| CCc1nc2ccc(C(=O)O)cc2[nH]1 | 0.0 |
| COC(=O)c1cc2cccc(N)c2[nH]1 | 16.2 |
| COC(=O)CNc1cccc(C#N)c1 | 32.8 |
| N#C[C@@H](N)C(=O)OCc1ccccc1 | 37.5 |
| COc1ccc(CC(=O)C=[N+]=[N-])cc1 | 73.3 |
| O=C(Oc1ccnnc1)[C@@H]1C[C@H]2C[C@H]21 | 96.2 |

C10H20NOP (±0.6 kcal/mol)

| isomer | ΔH relative to the lowest isomer listed (kcal/mol) |
| --- | --- |
| CC(=O)[C@@H]1CCCCCN1P(C)C | 0.0 |
| C[C@@H]1OC[C@@]2(P(C)C)CCCN[C@@H]12 | 9.6 |
| C=C[C@@H]1CC[C@H](P(C)C)C[C@H]1NO | 43.6 |

C15H26FN3O3Si (±0.3 kcal/mol)

| isomer | ΔH relative to the lowest isomer listed (kcal/mol) |
| --- | --- |
| CC(C)[C@@H]1CC[C@@](F)(Oc2conn2)[C@](/C=N/O)([Si](C)(C)C)C1 | 0.0 |
| CC(C)[C@@H]1CC[C@@](F)(Oc2conn2)[C@@](/C=N/O)([Si](C)(C)C)C1 | 0.2 |
| CC(C)[C@@H]1CC[C@@](F)(Oc2conn2)[C@](/C=N\O)([Si](C)(C)C)C1 | 2.7 |
| CC(C)[C@@H]1CC[C@@](F)(Oc2conn2)[C@@](/C=N\O)([Si](C)(C)C)C1 | 2.9 |

C13H16O3S (±0.3 kcal/mol)

| isomer | ΔH relative to the lowest isomer listed (kcal/mol) |
| --- | --- |
| CS(=O)(=O)/C=C/c1ccc2c(c1)CCOCC2 | 0.0 |
| CS(=O)(=O)/C=C\c1ccc2c(c1)CCOCC2 | 4.2 |

C8H13NO3 (±0.5 kcal/mol)

| isomer | ΔH relative to the lowest isomer listed (kcal/mol) |
| --- | --- |
| C=CC[C@@H](O)CC(=O)CC(N)=O | 0.0 |
| NC(=O)[C@@H](O)CC(=O)CC1CC1 | 4.7 |
| N#CC[C@@H](O)CC(=O)CCCO | 6.3 |

C10H17P (±0.2 kcal/mol)

| isomer | ΔH relative to the lowest isomer listed (kcal/mol) |
| --- | --- |
| CC#C[C@@H]1CC[C@@H](P(C)C)C1 | 0.0 |
| CC#C[C@@H]1CC[C@H](P(C)C)C1 | 0.0 |

C6H11NSi (±0.18 kcal/mol)

| isomer | ΔH relative to the lowest isomer listed (kcal/mol) |
| --- | --- |
| CC#CC/C([SiH3])=N/C | 0.0 |
| CC#CC/C([SiH3])=N\C | 2.5 |

C12H14O (±0.2 kcal/mol)

| isomer | ΔH relative to the lowest isomer listed (kcal/mol) |
| --- | --- |
| C(/C=C/C1CCC1)=C\c1ccco1 | 0.0 |
| C(=C/C1CCC1)/C=C/c1ccco1 | 1.2 |
| C(=C/c1ccco1)/C=C/C1CCC1 | 1.8 |
| C(/C=C\C1CCC1)=C/c1ccco1 | 3.4 |